**Bond dissociation enthalpies of NCO (calculated, gas phase, 298.15 K, ±0.4 kcal/mol)**

bond: radicals formed | bond dissociation enthalpy (kcal/mol)
C-N: amino radical, [NH2] + [CH2]O | 88.1
C-O: [CH2]N + hydroxyl radical, [OH] | 92.4
N-H: [NH]CO + hydrogen atom, [H] | 101.3
C-H: N[CH]O + hydrogen atom, [H] | 94.6
O-H: NC[O] + hydrogen atom, [H] | 104.7